**Enthalpies of isomers (calculated, isolated molecules, 298.15 K)**

**C12H15BClFN6O3 (±0.3 kcal/mol)**

{"isomer": "CC(C)(CF)/C(=C(\\Cl)c1c(B(O)O)c[nH]c1C(N)=O)c1nnn[nH]1", "delta_h_relative_to_the_lowest_isomer_listed_kcal_per_mol": 0.0}
{"isomer": "CC(C)(CF)/C(=C(/Cl)c1c(B(O)O)c[nH]c1C(N)=O)c1nnn[nH]1", "delta_h_relative_to_the_lowest_isomer_listed_kcal_per_mol": 1.2}

**C9H17NO2 (±0.2 kcal/mol)**

{"isomer": "CC(C)(C)/C=N/C(=O)CCCO", "delta_h_relative_to_the_lowest_isomer_listed_kcal_per_mol": 0.0}
{"isomer": "CC(C)(C)/C=N\\C(=O)CCCO", "delta_h_relative_to_the_lowest_isomer_listed_kcal_per_mol": 2.9}

**C5H8BNO2 (±0.4 kcal/mol)**

{"isomer": "OB(O)N1C=CC=CC1", "delta_h_relative_to_the_lowest_isomer_listed_kcal_per_mol": 0.0}
{"isomer": "CC#C/C=N\\CB(O)O", "delta_h_relative_to_the_lowest_isomer_listed_kcal_per_mol": 46.3}

**C4H5F2NO2 (±0.19 kcal/mol)**

{"isomer": "O=C1N[C@H](O)[C@@H]1C(F)F", "delta_h_relative_to_the_lowest_isomer_listed_kcal_per_mol": 0.0}
{"isomer": "O=C1N[C@H](O)[C@H]1C(F)F", "delta_h_relative_to_the_lowest_isomer_listed_kcal_per_mol": 0.1}

**C11H13N3 (±0.2 kcal/mol)**

{"isomer": "C/N=C(/CC#N)Cc1ccc(N)cc1", "delta_h_relative_to_the_lowest_isomer_listed_kcal_per_mol": 0.0}
{"isomer": "C/N=C(\\CC#N)Cc1ccc(N)cc1", "delta_h_relative_to_the_lowest_isomer_listed_kcal_per_mol": 0.9}

**C6H10N2O4 (±0.5 kcal/mol)**

{"isomer": "N[C@H](C=O)C(=O)NCCC(=O)O", "delta_h_relative_to_the_lowest_isomer_listed_kcal_per_mol": 0.0}
{"isomer": "CN(C)[C@H]1C[C@H]([N+](=O)[O-])OC1=O", "delta_h_relative_to_the_lowest_isomer_listed_kcal_per_mol": 87.5}

**C9H9NO3 (±0.2 kcal/mol)**

{"isomer": "O=COCc1ccccc1/C=N/O", "delta_h_relative_to_the_lowest_isomer_listed_kcal_per_mol": 0.0}
{"isomer": "O=COCc1ccccc1/C=N\\O", "delta_h_relative_to_the_lowest_isomer_listed_kcal_per_mol": 2.3}

**C8H8F2N6O4S (±0.9 kcal/mol)**

{"isomer": "Cn1nc(OC(=O)n2nncc2S(C)(=O)=O)c(C(F)F)n1", "delta_h_relative_to_the_lowest_isomer_listed_kcal_per_mol": 0.0}
{"isomer": "CC(=O)N(c1noc(CN)c1F)S(=O)(=O)c1[nH]nnc1F", "delta_h_relative_to_the_lowest_isomer_listed_kcal_per_mol": 22.2}